**Electron affinities of radicals (computed, isolated molecules, 298.15 K, ±3 kJ/mol)**

radical	anion	electron affinity (kJ/mol)
Nc1ccc([C](Nc2ccccc2)C(=O)O)cc1	Nc1ccc([C-](Nc2ccccc2)C(=O)O)cc1	174
[NH]c1ccc(C(Nc2ccccc2)C(=O)O)cc1	[NH-]c1ccc(C(Nc2ccccc2)C(=O)O)cc1	199
Nc1ccc(C([N]c2ccccc2)C(=O)O)cc1	Nc1ccc(C([N-]c2ccccc2)C(=O)O)cc1	251
NC(=S)[N]c1cccs1	NC(=S)[N-]c1cccs1	260
[NH]C(=S)Nc1cccs1	[NH-]C(=S)Nc1cccs1	310